## Deprotonation enthalpies of C=CCC(=C=O)C(N)=O, calculated (isolated molecules, 298.15 K, from a machine-learned potential, ±0.5 kcal/mol)

ion formed	atom	deprotonation enthalpy (kcal/mol)
C=CCC(=C=O)C([NH-])=O	N	351.3